# Acidities (calculated, gas phase, 298.15 K, machine-learned potential, ±0.4 kcal/mol)

## C#CCC=CCS

ion formed: atom; deprotonation enthalpy (kcal/mol)
C#CCC=CC[S-]: S; 350.7
[C-]#CCC=CCS: C; 376.4

## CC(=O)NC=CCS

CC(=O)NC=CC[S-]: S; 339.0
CC(=O)[N-]C=CCS: N; 345.4
[CH2-]C(=O)NC=CCS: C; 364.8

## CC(=O)OC=CCS

CC(=O)OC=CC[S-]: S; 349.4
[CH2-]C(=O)OC=CCS: C; 359.3

## CC(C)C=CCS

CC(C)C=CC[S-]: S; 352.9

## CCC=CCS

CCC=CC[S-]: S; 353.3

## COCC=CCS

COCC=CC[S-]: S; 348.5

## CS(=O)C=CCS

CS(=O)C=CC[S-]: S; 341.5
[CH2-]S(=O)C=CCS: C; 366.9

## C[Si](C)(C)C=CCS

C[Si](C)(C)C=CC[S-]: S; 349.1